Calculated reaction enthalpies from bond strengths (isolated molecules, 298.15 K, bond dissociation enthalpies in kJ/mol, machine-learned potential, ±2 kJ/mol)

CC(=O)C(CCO)CC1CC1 + ClCl (chlorine) → ClC1CC1 (chlorocyclopropane) + CC(=O)C(CCl)CCO: ΔH -87.1 kJ/mol
  broken: C-C in CC(=O)C(CCO)CC1CC1 407.9, Cl-Cl in ClCl (chlorine) 242.0
  formed: C-Cl in ClC1CC1 (chlorocyclopropane) 383.8, C-Cl in CC(=O)C(CCl)CCO 353.2